Conformers of N#C[C@@H]1CC[C@@H]2CCC[C@@]2(S(=O)(=O)c2nc[nH]n2)C1 (calculated, isolated molecules, atoms numbered as in the SMILES, hydrogens last, machine-learned potential, ±0.4 kJ/mol)

{"conformer": "1", "shape": "C9-C10-S11-O12 -44°; C10-S11-C14-N15 -82°", "delta_e_kj_per_mol": 0.00}
{"conformer": "2", "shape": "C9-C10-S11-O12 178°; C10-S11-C14-N15 83°", "delta_e_kj_per_mol": 1.20}
{"conformer": "3", "shape": "C9-C10-S11-O12 62°; C10-S11-C14-N15 100°", "delta_e_kj_per_mol": 6.03}
{"conformer": "4", "shape": "C9-C10-S11-O12 179°; C10-S11-C14-N15 7°", "delta_e_kj_per_mol": 7.52}
{"conformer": "5", "shape": "C9-C10-S11-O12 -126°; C10-S11-C14-N15 -77°", "delta_e_kj_per_mol": 7.60}